**Calculated heats of reaction (gas phase, 298.15 K, ±0.6 kcal/mol)**

| reaction | type | heat of reaction (kcal/mol) | Gibbs energy of reaction (kcal/mol) |
| --- | --- | --- | --- |
| FCC[SiH2]C1CO1 + ClCl -> FCC[SiH2]C1OC1Cl + Cl | chlorination of a saturated carbon | -30.3 | -29.0 |
| FCC[SiH2]C1CO1 + C -> CC[SiH2]C1CO1 + CF | exchange of groups with methane | 7.1 | 5.9 |
| FCC[SiH2]C1CO1 + O -> OCC(O)[SiH2]CCF | opening of the epoxide with water | -21.4 | -10.0 |
| FCC[SiH2]C1CO1 + C -> CCF + C[SiH2]C1CO1 | exchange of groups with methane | 0.4 | -1.4 |
| FCC[SiH2]c1ccncc1 + ClCl -> FCC[SiH2]c1ccncc1Cl + Cl | chlorination of the aromatic ring | -30.0 | -29.1 |
| FCC[SiH2]c1ccncc1 + C -> CCF + C[SiH2]c1ccncc1 | exchange of groups with methane | 0.0 | -2.1 |
| FCC[SiH2]c1ccncc1 + C -> CC[SiH2]c1ccncc1 + CF | exchange of groups with methane | 6.4 | 5.1 |
| FCC[SiH2]c1ccncc1 + ClCl -> FCC(Cl)[SiH2]c1ccncc1 + Cl | chlorination of a saturated carbon | -26.9 | -25.9 |